Electron affinities of radicals, calculated (isolated molecules, 298.15 K, from a machine-learned potential, ±0.5 kcal/mol)

{"radical": "COC(=N)C[CH]C(C)=O", "anion": "COC(=N)C[CH-]C(C)=O", "electron_affinity_kcal_per_mol": 48.9}
{"radical": "[CH2]C(=O)CCC(=N)OC", "anion": "[CH2-]C(=O)CCC(=N)OC", "electron_affinity_kcal_per_mol": 51.3}
{"radical": "COC(=N)C[S]", "anion": "COC(=N)C[S-]", "electron_affinity_kcal_per_mol": 57.2}